**Bond dissociation enthalpies (computed, isolated molecules, 298.15 K, ±2 kJ/mol)**

**CON1CCC(C(=O)O)CC1**

bond	radicals formed	bond dissociation enthalpy (kJ/mol)
O-H	CON1CCC(C([O])=O)CC1 + [H]	455.2
C-O	CON1CCC([C]=O)CC1 + [OH]	454.9
C-H	CON1C[CH]C(C(=O)O)CC1 + [H]	419.8
C-H	[CH2]ON1CCC(C(=O)O)CC1 + [H]	401.8
C-H	CON1[CH]CC(C(=O)O)CC1 + [H]	397.2
C-C	CON1CC[CH]CC1 + O=[C]O	382.1
C-H	CON1CC[C](C(=O)O)CC1 + [H]	378.9
N-O	C[O] + O=C(O)C1CC[N]CC1	232.4
C-O	[CH3] + [O]N1CCC(C(=O)O)CC1	226.3

**CON1CCC(C(C)=O)CC1**

bond	radicals formed	bond dissociation enthalpy (kJ/mol)
C-H	CON1C[CH]C(C(C)=O)CC1 + [H]	419.1
C-H	[CH2]C(=O)C1CCN(OC)CC1 + [H]	406.0
C-H	[CH2]ON1CCC(C(C)=O)CC1 + [H]	403.8
C-H	CON1[CH]CC(C(C)=O)CC1 + [H]	398.3
C-H	CON1CC[C](C(C)=O)CC1 + [H]	373.0
C-C	CON1CCC([C]=O)CC1 + [CH3]	351.9
C-C	CON1CC[CH]CC1 + C[C]=O	344.3
N-O	C[O] + CC(=O)C1CC[N]CC1	234.5
C-O	[CH3] + CC(=O)C1CCN([O])CC1	228.4

**CON1CCC(C(C)C)CC1**

bond	radicals formed	bond dissociation enthalpy (kJ/mol)
C-H	[CH2]C(C)C1CCN(OC)CC1 + [H]	410.1
C-H	CON1C[CH]C(C(C)C)CC1 + [H]	404.1
C-H	CON1CC[C](C(C)C)CC1 + [H]	397.3
C-H	CON1CCC([C](C)C)CC1 + [H]	390.4
C-H	[CH2]ON1CCC(C(C)C)CC1 + [H]	388.7
C-H	CON1[CH]CC(C(C)C)CC1 + [H]	383.0
C-C	C[CH]C1CCN(OC)CC1 + [CH3]	351.1
C-C	CON1CC[CH]CC1 + C[CH]C	346.2
N-O	C[O] + CC(C)C1CC[N]CC1	218.9
C-O	[CH3] + CC(C)C1CCN([O])CC1	212.4

**CON1CCC(C2CC2)CC1**

bond	radicals formed	bond dissociation enthalpy (kJ/mol)
C-H	CON1CCC(C2[CH]C2)CC1 + [H]	455.3
C-H	CON1CCC([C]2CC2)CC1 + [H]	446.2
C-H	CON1C[CH]C(C2CC2)CC1 + [H]	420.4
C-C	CON1CC[CH]CC1 + [CH]1CC1	412.8
C-H	CON1CC[C](C2CC2)CC1 + [H]	404.0
C-H	[CH2]ON1CCC(C2CC2)CC1 + [H]	403.3
C-H	CON1[CH]CC(C2CC2)CC1 + [H]	397.7
N-O	C[O] + C1CC(C2CC2)CC[N]1	233.6
C-O	[CH3] + [O]N1CCC(C2CC2)CC1	226.1

**CON1CCC(CN)CC1**

bond	radicals formed	bond dissociation enthalpy (kJ/mol)
C-H	CON1C[CH]C(CN)CC1 + [H]	420.3
N-H	CON1CCC(C[NH])CC1 + [H]	415.1
C-H	CON1CC[C](CN)CC1 + [H]	409.0
C-H	[CH2]ON1CCC(CN)CC1 + [H]	403.2
C-H	CON1[CH]CC(CN)CC1 + [H]	398.6
C-H	CON1CCC([CH]N)CC1 + [H]	385.8
C-N	[CH2]C1CCN(OC)CC1 + [NH2]	358.7
C-C	CON1CC[CH]CC1 + [CH2]N	342.7
N-O	C[O] + NCC1CC[N]CC1	233.7
C-O	[CH3] + NCC1CCN([O])CC1	225.7

**CON1CCC(CO)CC1**

bond	radicals formed	bond dissociation enthalpy (kJ/mol)
O-H	CON1CCC(C[O])CC1 + [H]	438.2
C-H	CON1C[CH]C(CO)CC1 + [H]	420.6
C-H	CON1CC[C](CO)CC1 + [H]	409.8
C-H	[CH2]ON1CCC(CO)CC1 + [H]	403.3
C-H	CON1CCC([CH]O)CC1 + [H]	398.8
C-H	CON1[CH]CC(CO)CC1 + [H]	398.5
C-O	[CH2]C1CCN(OC)CC1 + [OH]	394.9
C-C	CON1CC[CH]CC1 + [CH2]O	361.0
N-O	C[O] + OCC1CC[N]CC1	233.8
C-O	[CH3] + [O]N1CCC(CO)CC1	226.2

**CON1CCC(Cc2ccccc2)CC1**

bond	radicals formed	bond dissociation enthalpy (kJ/mol)
C-H	CON1CCC(Cc2cc[c]cc2)CC1 + [H]	472.2
C-H	CON1CCC(Cc2c[c]ccc2)CC1 + [H]	465.1
C-H	CON1CCC(Cc2[c]cccc2)CC1 + [H]	464.8
C-C	[CH2]C1CCN(OC)CC1 + [c]1ccccc1	427.9
C-H	CON1C[CH]C(Cc2ccccc2)CC1 + [H]	415.0
C-H	CON1CC[C](Cc2ccccc2)CC1 + [H]	404.2
C-H	[CH2]ON1CCC(Cc2ccccc2)CC1 + [H]	403.2
C-H	CON1[CH]CC(Cc2ccccc2)CC1 + [H]	392.7
C-H	CON1CCC([CH]c2ccccc2)CC1 + [H]	366.1
C-C	CON1CC[CH]CC1 + [CH2]c1ccccc1	320.1
N-O	C[O] + c1ccc(CC2CC[N]CC2)cc1	228.4
C-O	[CH3] + [O]N1CCC(Cc2ccccc2)CC1	220.9

**CON1CCC(Cl)CC1**

bond	radicals formed	bond dissociation enthalpy (kJ/mol)
C-H	CON1C[CH]C(Cl)CC1 + [H]	416.3
C-H	CON1CC[C](Cl)CC1 + [H]	404.9
C-H	[CH2]ON1CCC(Cl)CC1 + [H]	404.7
C-H	CON1[CH]CC(Cl)CC1 + [H]	397.6
C-Cl	CON1CC[CH]CC1 + [Cl]	359.1
N-O	C[O] + ClC1CC[N]CC1	233.1
C-O	[CH3] + [O]N1CCC(Cl)CC1	226.9